Computed bond dissociation enthalpies (gas phase, 298.15 K, ±2 kJ/mol)

CC(=O)CCC(C)C(=O)O

bond	radicals formed	bond dissociation enthalpy (kJ/mol)
C-C	[CH3] + CC(CC[C]=O)C(=O)O	357
C-C	C[C]=O + [CH2]CC(C)C(=O)O	355
C-C	[CH2]C(C)=O + [CH2]C(C)C(=O)O	358
C-C	[CH2]CC(C)=O + C[CH]C(=O)O	346
C-C	CC(=O)CC[CH]C(=O)O + [CH3]	348
C-C	C[CH]CCC(C)=O + O=[C]O	386
C-O	CC(=O)CCC(C)[C]=O + [OH]	457
C-H	[CH2]C(=O)CCC(C)C(=O)O + [H]	403
C-H	CC(=O)[CH]CC(C)C(=O)O + [H]	391
C-H	CC(=O)C[CH]C(C)C(=O)O + [H]	419
C-H	C[C](CCC(C)=O)C(=O)O + [H]	377
C-H	[CH2]C(CCC(C)=O)C(=O)O + [H]	428
O-H	CC(=O)CCC(C)C([O])=O + [H]	456

CC(C)(C)C1CCC(Oc2ccccc2)C1=O

bond	radicals formed	bond dissociation enthalpy (kJ/mol)
C-C	[CH3] + C[C](C)C1CCC(Oc2ccccc2)C1=O	361
C-C	C[C](C)C + O=C1[CH]CCC1Oc1ccccc1	325
C-O	CC(C)(C)C1CC[CH]C1=O + [O]c1ccccc1	240
C-O	CC(C)(C)C1CCC([O])C1=O + [c]1ccccc1	409
C-H	[CH2]C(C)(C)C1CCC(Oc2ccccc2)C1=O + [H]	429
C-H	CC(C)(C)[C]1CCC(Oc2ccccc2)C1=O + [H]	366
C-H	CC(C)(C)C1[CH]CC(Oc2ccccc2)C1=O + [H]	414
C-H	CC(C)(C)C1C[CH]C(Oc2ccccc2)C1=O + [H]	421
C-H	CC(C)(C)C1CC[C](Oc2ccccc2)C1=O + [H]	354
C-H	CC(C)(C)C1CCC(Oc2[c]cccc2)C1=O + [H]	473
C-H	CC(C)(C)C1CCC(Oc2c[c]ccc2)C1=O + [H]	471
C-H	CC(C)(C)C1CCC(Oc2cc[c]cc2)C1=O + [H]	475

BrC1OC1C1CCC1

bond	radicals formed	bond dissociation enthalpy (kJ/mol)
C-Br	[Br] + [CH]1OC1C1CCC1	313
C-C	BrC1[CH]O1 + [CH]1CCC1	413
C-H	Br[C]1OC1C1CCC1 + [H]	424
C-H	BrC1O[C]1C1CCC1 + [H]	426
C-H	BrC1OC1[C]1CCC1 + [H]	404
C-H	BrC1OC1C1[CH]CC1 + [H]	423
C-H	BrC1OC1C1C[CH]C1 + [H]	422

O=Cc1ccc2c(Cl)c[nH]c2c1

bond	radicals formed	bond dissociation enthalpy (kJ/mol)
C-C	[CH]=O + Clc1c[nH]c2c[c]ccc12	421
C-Cl	O=Cc1ccc2[c]c[nH]c2c1 + [Cl]	426
C-H	O=[C]c1ccc2c(Cl)c[nH]c2c1 + [H]	381
C-H	O=Cc1[c]cc2c(Cl)c[nH]c2c1 + [H]	477
C-H	O=Cc1c[c]c2c(Cl)c[nH]c2c1 + [H]	479
C-H	O=Cc1ccc2c(Cl)[c][nH]c2c1 + [H]	506
N-H	O=Cc1ccc2c(c1)[N]C=C2Cl + [H]	377
C-H	O=Cc1[c]c2[nH]cc(Cl)c2cc1 + [H]	480